# Reaction thermochemistry (computed, isolated molecules, 298.15 K, from a machine-learned potential, ±3 kJ/mol)

reaction,type,reaction enthalpy (kJ/mol),ΔG (kJ/mol)
C=CCSC=COC(F)(F)F + hydrogen bromide (Br) → C=CCSC(Br)COC(F)(F)F,addition of hydrogen bromide to the C=C bond,-64.5,-17.5
C=CCSC=COC(F)(F)F + water (O) → CC(O)CSC=COC(F)(F)F,addition of water to the C=C bond,-56.0,-7.5
C=CCSC=CP(C)C + water (O) → CC(O)CSC=CP(C)C,addition of water to the C=C bond,-57.9,-8.9
C=CCSC=CP(C)C + hydrogen chloride (Cl) → CP(C)C=CSCCCCl,addition of hydrogen chloride to the C=C bond,-63.0,-15.2
C=CCSC=CS + water (O) → CC(O)CSC=CS,addition of water to the C=C bond,-54.6,-3.3
C=CCSC=CS + hydrogen bromide (Br) → SC=CSCCCBr,addition of hydrogen bromide to the C=C bond,-67.3,-20.1
C=CCSC=CS(C)(=O)=O + water (O) → CC(O)CSC=CS(C)(=O)=O,addition of water to the C=C bond,-54.7,-6.6
C=CCSC=CS(C)(=O)=O + methane (C) → propene (C=CC) + CSC=CS(C)(=O)=O,exchange of groups with methane,16.4,5.6